Computed tautomeric equilibria (isolated molecules, 298.15 K, ±0.017 eV)

tautomer A	tautomer B	ΔH (A to B) (eV)	ΔG (A to B) (eV)	B at equilibrium (%)
OC=CCCCCO	O=CCCCCCO	-0.265	-0.259	>99
OC=CCCCF	O=CCCCCF	-0.389	-0.383	>99
OC=CCCCc1ccccc1	O=CCCCCc1ccccc1	-0.304	-0.334	>99
OC=CCCO	O=CCCCO	-0.266	-0.296	>99
O=P(O)(O)CCC=CO	O=CCCCP(=O)(O)O	-0.414	-0.365	>99
OC=CCCc1ccco1	O=CCCCc1ccco1	-0.411	-0.402	>99